Geometry (computed, gas phase, Å, at the energy minimum)

38
C13H15BrN6O2S
N -0.139 -1.297 -0.090
C -0.069 1.544 -1.216
N 0.831 -2.196 -2.076
C -0.743 2.841 0.649
H 1.929 0.759 -0.870
C -1.412 4.087 2.529
C 1.115 1.355 -0.473
H -1.978 2.536 -1.097
C -1.333 -1.205 -3.583
C 0.972 -1.918 2.073
C -0.983 -0.571 -2.252
H -0.977 1.377 -3.138
H 0.816 -4.009 2.633
N 0.359 2.580 1.324
H -1.303 3.252 3.217
Br -0.776 -1.749 3.044
H -1.972 -0.361 -0.600
C -0.043 -1.441 -1.435
C 1.587 -3.266 2.455
H -2.272 4.692 2.792
H -0.451 -1.305 -4.209
O -1.682 3.614 1.207
H 2.222 -3.171 3.332
O -2.191 -0.396 -1.540
C -0.306 0.808 -2.495
S 2.608 -3.807 1.032
H -0.501 4.680 2.545
H -2.069 -0.577 -4.082
H -1.763 -2.191 -3.424
N 1.679 -2.968 -1.369
H 1.594 0.038 1.926
H 0.632 0.646 -3.030
N 1.871 -0.863 2.304
C -1.025 2.330 -0.631
H 2.142 -0.779 3.272
N 1.309 1.825 0.742
C 0.715 -2.007 0.590
C 1.605 -2.888 -0.057
SMILES: COc1cc(C[C@](C)(O)c2nnc3c(n2)[C@@](N)(Br)CS3)cnn1

26
C10H10FNO4
H -1.915 -3.247 -0.885
C 0.645 -1.510 -1.670
C -0.007 -0.121 -1.827
C 2.012 -1.449 -1.018
O -1.439 -2.621 -1.446
C 0.756 1.418 0.015
O 0.083 3.207 3.634
H -2.186 -0.244 -0.209
H -0.954 -0.244 -2.349
H 1.322 2.700 1.659
H 1.674 1.573 -0.536
C 0.573 2.050 1.237
F 2.817 -0.591 -1.757
C -0.613 1.832 1.921
H 0.749 -1.934 -2.671
H 0.649 0.476 -2.458
C -0.226 -2.453 -0.879
C -1.614 1.013 1.425
O 0.098 -3.009 0.137
O -1.877 2.298 3.791
C -1.412 0.391 0.200
H -2.523 0.878 1.990
H 1.951 -1.064 -0.002
H 2.485 -2.427 -1.000
C -0.229 0.582 -0.516
N -0.818 2.497 3.214
SMILES: O=C(O)[C@H](CF)Cc1ccc([N+](=O)[O-])cc1

29
C10H17NO
H 4.483 1.432 3.034
C 3.560 1.467 2.512
C 0.994 0.194 0.514
H -1.792 2.141 2.112
O 0.202 1.871 2.075
C -1.325 0.575 0.708
H 1.309 2.306 0.397
C -1.797 -0.682 -1.883
H 1.824 -0.010 -0.157
C -0.649 -2.231 -0.299
C 1.251 1.541 1.182
C 0.630 -1.060 -2.095
H -0.837 -3.059 -0.983
H -2.271 0.665 0.179
H -1.479 -2.187 0.405
H 0.261 -2.458 0.255
H -1.436 -0.191 1.489
C 2.506 1.518 1.930
H -1.002 2.692 0.614
C -1.029 1.903 1.374
C -0.514 -0.926 -1.090
N -0.256 0.256 -0.231
H -1.758 0.291 -2.373
H 1.557 -1.387 -1.627
H -2.686 -0.723 -1.256
H 0.805 -0.108 -2.595
H 0.367 -1.805 -2.845
H -1.903 -1.452 -2.646
H 0.985 -0.572 1.302
SMILES: C#C[C@H]1CN(C(C)(C)C)CCO1

13
C4H5ClFNO
H -0.422 0.930 -1.837
H 1.201 0.223 -1.836
O 0.055 -1.919 -1.139
F 1.624 0.787 0.741
H -0.098 -1.897 1.619
C 0.343 0.461 -1.213
Cl -2.086 -1.219 2.715
H 1.192 2.310 -0.498
N -1.184 -0.662 0.339
C 0.715 1.415 -0.104
C -0.970 -1.284 1.410
H -0.150 1.691 0.494
C -0.220 -0.837 -0.690
SMILES: O=C(CCF)/N=C/Cl

13
C4H5ClFNO
H -2.004 -1.112 -1.143
C -0.731 -0.182 0.334
N 1.670 -0.593 0.566
H 3.266 0.343 1.436
H -0.930 -0.916 1.115
H -0.625 0.786 0.828
Cl 2.237 1.956 0.024
C 2.420 0.388 0.764
C 0.574 -0.525 -0.329
H -1.686 0.606 -1.435
F -3.030 0.187 0.002
C -1.861 -0.144 -0.667
O 0.699 -0.795 -1.495
SMILES: O=C(CCF)/N=C\Cl

14
C4H7ClO2
H -0.226 -0.382 -2.326
Cl 0.738 -1.166 1.755
H -1.191 1.532 1.598
C -0.144 -0.671 0.279
H 1.371 -1.352 -1.074
H -1.203 -0.836 0.478
O -0.475 -1.263 -2.030
C -0.226 1.772 1.152
H 0.523 1.675 1.936
C 0.088 0.818 0.037
C 0.309 -1.529 -0.891
H 0.171 -2.577 -0.637
O 0.492 1.193 -1.043
H -0.226 2.786 0.766
SMILES: CC(=O)[C@H](Cl)CO